A relaxed molecule, calculated positions (Å). Atoms in the order of the SMILES, hydrogens last

O=C[C@H]1C=C[C@H]([N+](=O)[O-])C=C1:

Bonds of each atom but hydrogen, with their lengths:
O1: C2 1.203
C2: O1 1.203, C3 1.520, H12 1.106
C3: C2 1.520, C4 1.494, C11 1.497, H13 1.100
C4: C3 1.494, C5 1.330, H14 1.082
C5: C4 1.330, C6 1.497, H15 1.080
C6: C5 1.497, N7 1.528, C10 1.489, H16 1.090
N7: C6 1.528, O8 1.219, O9 1.217
O8: N7 1.219
O9: N7 1.217
C10: C6 1.489, C11 1.330, H17 1.081
C11: C3 1.497, C10 1.330, H18 1.084

Double bonds: O1=C2, C4=C5, N7=O8, C10=C11

atom x y z
O1 2.767 1.872 -0.727
C2 1.932 1.335 -1.406
C3 1.086 0.155 -0.956
C4 1.304 -0.176 0.484
C5 0.313 -0.306 1.362
C6 -1.125 -0.125 0.989
N7 -1.850 -1.430 1.313
O8 -1.945 -1.706 2.497
O9 -2.262 -2.108 0.390
C10 -1.348 0.252 -0.434
C11 -0.351 0.391 -1.304
H12 1.737 1.673 -2.441
H13 1.442 -0.682 -1.575
H14 2.329 -0.287 0.811
H15 0.513 -0.546 2.396
H16 -1.601 0.581 1.670
H17 -2.369 0.421 -0.745
H18 -0.571 0.684 -2.324